**Bonds broken and formed, calculated (isolated molecules, 298.15 K, bond dissociation enthalpies in kcal/mol, ±0.5 kcal/mol)**

O=C(C[N+](=O)[O-])NCF + Cl → FCCl + NC(=O)C[N+](=O)[O-]: ΔH 6.1 kcal/mol
  broken: C-N in O=C(C[N+](=O)[O-])NCF 103.1, Cl-H in Cl 103.0
  formed: C-Cl in FCCl 84.9, N-H in NC(=O)C[N+](=O)[O-] 115.1

O=C(C[N+](=O)[O-])NCS + N → NCS + NC(=O)C[N+](=O)[O-]: ΔH 4.2 kcal/mol
  broken: C-N in O=C(C[N+](=O)[O-])NCS 93.2, N-H in N 107.2
  formed: C-N in NCS 81.1, N-H in NC(=O)C[N+](=O)[O-] 115.1

O=C(O)CNC(=O)CO + N → NO + O=CCNC(=O)CO: ΔH 62.8 kcal/mol
  broken: O-C in O=C(O)CNC(=O)CO 111.0, N-H in N 107.2
  formed: O-N in NO 63.6, C-H in O=CCNC(=O)CO 91.8

O=C(O)CNC(=O)CS + Cl → O=C(O)Cl + CNC(=O)CS: ΔH 10.6 kcal/mol
  broken: C-C in O=C(O)CNC(=O)CS 85.3, Cl-H in Cl 103.0
  formed: C-Cl in O=C(O)Cl 84.1, C-H in CNC(=O)CS 93.6

O=CCC(=O)NCBr + Br → BrCBr + NC(=O)CC=O: ΔH 5.4 kcal/mol
  broken: C-N in O=CCC(=O)NCBr 98.0, Br-H in Br 87.2
  formed: C-Br in BrCBr 65.5, N-H in NC(=O)CC=O 114.3

O=CCC(=O)NCCl + N → NCC=O + O=CNCCl: ΔH 15.9 kcal/mol
  broken: C-C in O=CCC(=O)NCCl 82.2, N-H in N 107.2
  formed: C-N in NCC=O 79.3, C-H in O=CNCCl 94.2

O=CCC(=O)NCF + Br → O=CCC(=O)NCBr + F: ΔH -4.5 kcal/mol
  broken: C-F in O=CCC(=O)NCF 108.4, Br-H in Br 87.2
  formed: C-Br in O=CCC(=O)NCBr 63.8, F-H in F 136.3

O=CCC(=O)NCO + [H][H] → O=CCC=O + NCO: ΔH 13.8 kcal/mol
  broken: C-N in O=CCC(=O)NCO 100.1, H-H in [H][H] 104.1
  formed: C-H in O=CCC=O 89.1, N-H in NCO 101.3

O=CCNC(=O)CCl + N → NCC(=O)NCC=O + Cl: ΔH 0.2 kcal/mol
  broken: C-Cl in O=CCNC(=O)CCl 79.6, N-H in N 107.2
  formed: C-N in NCC(=O)NCC=O 83.6, Cl-H in Cl 103.0